Enthalpies of isomers (computed, isolated molecules, 298.15 K)

**C9H17N5O2S (±0.7 kcal/mol)**

| isomer | ΔH relative to the lowest isomer listed (kcal/mol) |
| --- | --- |
| C#C[C@@]1(S(N)(=O)=O)N[C@@H](NC)C[C@H]2CNN[C@H]21 | 70.4 |
| CC(C)(CN)c1ncc(CN)c(S(N)(=O)=O)n1 | 0.0 |
| C[C@@H](NS(=O)(=O)C1CCCCC1)c1nn[nH]n1 | 17.3 |

**C12H13NO (±0.6 kcal/mol)**

| isomer | ΔH relative to the lowest isomer listed (kcal/mol) |
| --- | --- |
| CC(C)c1cc(-c2ccccc2)on1 | 8.0 |
| CC#CCC(=N)c1ccc(OC)cc1 | 34.9 |
| C=C(C)CC(=O)/C=C/c1ccncc1 | 10.6 |
| NC(=O)c1cccc(/C=C/C2CC2)c1 | 0.0 |

**C4H7NO2S (±0.18 kcal/mol)**

| isomer | ΔH relative to the lowest isomer listed (kcal/mol) |
| --- | --- |
| O=C(O)CC/N=C/S | 0.0 |
| O=C(O)CC/N=C\S | 0.8 |

**C8H13F4N3O (±0.3 kcal/mol)**

| isomer | ΔH relative to the lowest isomer listed (kcal/mol) |
| --- | --- |
| N[C@@]12CCN[C@@H]1CN[C@@H](OC(F)(F)F)[C@H]2F | 0.0 |
| N[C@@]12CCN[C@@H]1CN[C@H](OC(F)(F)F)[C@@H]2F | 2.5 |
| N[C@@]12CCN[C@H]1CN[C@@H](OC(F)(F)F)[C@H]2F | 3.6 |
| N[C@@]12CCN[C@@H]1CN[C@@H](OC(F)(F)F)[C@@H]2F | 0.6 |

**C9H8N2OS (±0.6 kcal/mol)**

| isomer | ΔH relative to the lowest isomer listed (kcal/mol) |
| --- | --- |
| CC(=O)Nc1cccc2scnc12 | 2.1 |
| NC(=O)c1cccc2cc(S)[nH]c12 | 0.0 |
| CC(=O)c1ccc2nc(S)[nH]c2c1 | 12.2 |

**C6H8BF3O3 (±0.2 kcal/mol)**

| isomer | ΔH relative to the lowest isomer listed (kcal/mol) |
| --- | --- |
| C=C(CO/C=C\C(F)(F)F)B(O)O | 1.0 |
| C=C(CO/C=C/C(F)(F)F)B(O)O | 0.0 |